**Conformers of COCN(C)[C@H]1CO[C@]2(Cl)[C@H]1[C@H](CCO)NC[C@]2(Cl)OC(F)(F)F (calculated, gas phase, atoms numbered as in the SMILES, hydrogens last, machine-learned potential, ±0.4 kJ/mol)**

conformer,shape,relative energy (kJ/mol)
1,C1-O2-C3-N4 179°; O2-C3-N4-C5 64°; C3-N4-C6-C7 -176°; C11-C12-C13-C14 172°; C12-C13-C14-O15 -63°; O8 on C9 axial; Cl10 on C9 equatorial; C6 on C11 equatorial; C13 on C12 axial; Cl19 on C18 axial; O20 on C18 equatorial,0.00
2,C1-O2-C3-N4 -70°; O2-C3-N4-C5 -68°; C3-N4-C6-C7 177°; C11-C12-C13-C14 -176°; C12-C13-C14-O15 95°; O8 on C9 axial; Cl10 on C9 equatorial; C6 on C11 equatorial; C13 on C12 axial; Cl19 on C18 axial; O20 on C18 equatorial,0.59
3,C1-O2-C3-N4 174°; O2-C3-N4-C5 161°; C3-N4-C6-C7 52°; C11-C12-C13-C14 166°; C12-C13-C14-O15 71°; hydrogen bond O15-H···N16 1.98 Å,11.74
4,C1-O2-C3-N4 180°; O2-C3-N4-C5 -171°; C3-N4-C6-C7 170°; C11-C12-C13-C14 176°; C12-C13-C14-O15 -63°; O8 on C9 axial; Cl10 on C9 equatorial; C6 on C11 equatorial; C13 on C12 axial; Cl19 on C18 axial; O20 on C18 equatorial,12.17
5,C1-O2-C3-N4 -178°; O2-C3-N4-C5 67°; C3-N4-C6-C7 57°; C11-C12-C13-C14 -179°; C12-C13-C14-O15 -171°; O8 on C9 axial; Cl10 on C9 equatorial; C6 on C11 equatorial; C13 on C12 axial; Cl19 on C18 axial; O20 on C18 equatorial,15.02